Distorted molecules, computed positions (Å) and forces (meV/Å, ±9). Atoms in the order of the SMILES, hydrogens last

OCC/C(=N\O)c1ccco1

Energy above the relaxed shape: 1189 meV

20
positions, forces
O -0.602 2.655 0.905 -6 -6 2
C -0.120 1.563 1.666 7 31 -12
C -0.828 0.251 1.340 319 -177 -97
C -0.754 -0.075 -0.122 1113 -826 -2101
N -1.628 0.266 -0.999 149 19 311
O -2.667 1.021 -0.418 -137 20 -44
C 0.451 -0.832 -0.793 -6075 3983 14469
C 0.836 -1.082 -1.900 3295 -2141 -10188
C 2.046 -1.820 -1.743 1185 -724 73
C 2.256 -1.925 -0.408 285 -161 -132
O 1.264 -1.307 0.283 -290 121 -2067
H -1.495 2.452 0.613 10 1 1
H -0.237 1.763 2.735 -6 -12 -11
H 0.946 1.474 1.455 -12 -9 7
H -0.357 -0.548 1.909 12 -2 5
H -1.874 0.313 1.635 -1 -12 -72
H -3.241 1.179 -1.170 -6 11 26
H 0.349 -0.789 -2.812 73 -56 -82
H 2.678 -2.215 -2.518 7 -8 -12
H 3.027 -2.380 0.186 77 -53 -75

C=CC[C@H](CO)c1ccncc1

Energy above the relaxed shape: 378 meV

25
positions, forces
C -1.367 -0.506 2.747 -33 -39 4
C -0.622 0.500 2.297 21 28 -11
C -0.901 1.267 1.043 6 -10 8
C 0.233 1.147 0.016 -6 7 -17
C -0.045 2.054 -1.181 -5 -37 2
O 1.013 2.067 -2.117 8 27 -5
C 0.442 -0.275 -0.438 783 8 246
C 1.683 -0.895 -0.332 -239 1067 320
C 1.837 -2.202 -0.784 4050 2702 2152
N 0.932 -2.862 -1.286 -6239 -3595 -3105
C -0.335 -2.318 -1.434 1450 526 615
C -0.587 -1.021 -1.011 -339 -697 -371
H -1.114 -1.034 3.655 -2 5 -6
H -2.253 -0.830 2.214 18 8 10
H 0.265 0.793 2.852 -5 1 -4
H -1.840 0.922 0.605 -7 4 2
H -1.029 2.326 1.280 -5 5 0
H 1.162 1.492 0.477 3 -3 3
H -0.986 1.755 -1.656 -3 7 -3
H -0.156 3.081 -0.839 -8 15 4
H 1.135 1.173 -2.444 1 -18 4
H 2.523 -0.369 0.099 -13 51 17
H 2.797 -2.694 -0.705 270 108 120
H -1.127 -2.908 -1.879 323 -194 17
H -1.579 -0.606 -1.130 -27 26 3